Torsional profiles of CO/C=C/Br (calculated, gas phase, the rest relaxed at each angle, atoms numbered as in the SMILES, hydrogens last, machine-learned potential, ±0.004 eV)

| C1-O2-C3-C4 angle (degrees) | energy (eV) |
| --- | --- |
| -120 | 0.141 |
| -60 | 0.223 |
| 0 | 0.000 |
| 60 | 0.223 |
| 120 | 0.141 |
| 180 | 0.095 |